**Conformers of C#C[C@@H]1C[C@H]1/C=C/c1cccs1 (calculated, gas phase, atoms numbered as in the SMILES, hydrogens last, ±0.4 kJ/mol)**

conformer	shape	energy above the lowest (kJ/mol)
1	C4-C5-C6-C7 -22°; C6-C7-C8-C9 176°	0.0
2	C4-C5-C6-C7 95°; C6-C7-C8-C9 -178°	1.6
3	C4-C5-C6-C7 -18°; C6-C7-C8-C9 -18°	4.6
4	C4-C5-C6-C7 94°; C6-C7-C8-C9 12°	6.5